**Computed geometry (isolated molecules, Å, at the energy minimum)**

22
C11H9BrO
C -1.638 0.255 0.526
H 3.498 -0.422 -2.122
C 3.312 -0.637 0.024
C 1.498 -0.119 -1.467
H -1.829 0.040 2.657
C 0.185 -0.274 2.008
C 0.574 -0.066 -0.392
C 2.455 -0.601 1.094
H -4.573 0.959 -0.640
H 0.570 -0.467 3.000
C 1.084 -0.317 0.909
Br 0.904 0.194 -3.239
H 4.361 -0.852 0.167
H 2.817 -0.789 2.096
C -3.517 0.773 -0.803
H -3.056 1.648 -1.263
H -3.393 -0.089 -1.460
C 2.828 -0.393 -1.275
H -1.173 0.410 -1.559
C -0.805 0.221 -0.564
C -1.138 0.004 1.828
O -2.966 0.520 0.476
SMILES: COc1ccc2cccc(Br)c2c1

13
C4H7BrS
C -0.014 0.574 -0.767
H -0.592 1.295 -1.341
H 1.638 0.613 0.658
Br -0.632 -2.780 -0.913
S -2.317 0.452 0.726
H 0.601 2.041 0.701
C 1.061 1.304 0.045
H 1.752 1.816 -0.622
C -0.938 -0.176 0.150
C -0.482 -1.535 0.586
H 0.570 -1.542 0.860
H 0.455 -0.126 -1.460
H -1.102 -1.935 1.377
SMILES: CCC(=S)CBr

12
C3H6N2S
N 1.103 0.841 0.485
H -1.775 -1.428 -1.611
H -0.032 -1.576 -1.893
H -0.754 0.019 -1.560
S -0.600 -1.328 0.435
H 1.366 -0.878 1.642
C 0.289 1.635 0.925
H -1.167 2.883 0.914
C 1.035 -0.601 0.642
N -0.381 2.524 1.436
H 1.715 -1.046 -0.081
C -0.798 -1.043 -1.333
SMILES: CSCN=C=N

22
C9H9NO3
H -4.164 -1.223 -0.723
C 1.310 0.287 -0.022
H 2.417 0.012 -1.862
C -3.355 -0.692 -0.241
H 1.391 -0.044 1.017
C -3.613 0.117 0.865
H -0.459 1.196 1.485
O 3.548 -2.050 -1.385
C -2.067 -0.826 -0.729
C 2.535 -0.128 -0.785
H -2.747 1.419 2.332
O 3.764 1.555 0.406
C -2.563 0.788 1.473
C -1.259 0.664 0.994
O 0.217 -0.337 -0.664
H -4.618 0.218 1.246
C -1.017 -0.147 -0.110
H 1.211 1.374 -0.033
H 4.723 0.234 -0.779
N 2.811 -1.586 -0.553
C 3.785 0.620 -0.349
H -1.848 -1.451 -1.583
SMILES: O=C[C@H](COc1ccccc1)N=O

41
C14H17N5O5
H 1.009 0.927 3.202
C -1.189 -0.205 -0.929
H -2.436 -3.320 -3.714
H 3.367 -2.098 -1.653
H -2.994 3.259 0.570
N -2.105 2.046 -0.903
C 2.438 -1.748 -1.216
O -2.940 0.091 -2.523
C 2.338 -2.350 0.158
O 3.186 0.628 0.873
C -2.083 -0.624 -2.032
H 2.577 -3.646 2.216
H -1.076 4.802 0.734
C -0.365 2.824 1.224
C -1.252 1.109 -0.415
C -0.950 3.836 0.248
H -2.592 -1.671 -4.384
H -2.707 4.014 -0.998
C -2.726 -2.297 -3.506
H 0.649 3.105 1.508
C -0.356 1.436 0.637
C -2.285 3.331 -0.263
N 1.853 -3.254 2.799
H 4.136 0.688 0.999
O 0.172 -1.744 2.945
C 0.518 0.468 1.090
H 2.421 -0.662 -1.172
N -0.353 -1.135 -0.448
H 1.593 -2.075 -1.819
H -2.766 1.715 -1.589
N 2.703 0.843 2.172
N 1.346 -1.842 0.990
C 1.430 0.764 2.218
H -0.959 2.820 2.143
O 3.092 -3.243 0.507
C 0.473 -0.813 0.513
O -1.862 -1.868 -2.449
H -3.765 -2.248 -3.189
H -0.274 3.971 -0.598
H 1.663 -3.558 3.734
C 1.071 -2.275 2.321
SMILES: COC(=O)c1nc(N(C(C)=O)C(N)=O)c(/C=N\O)c2c1NCCC2

43
C14H22BN3O3
N -0.679 1.325 -1.027
H -3.179 1.113 -0.439
O 3.450 -1.817 2.017
C 2.532 3.009 -3.138
H 3.891 -2.173 1.245
O 2.246 -0.725 0.309
C 0.443 1.835 -1.745
C 2.526 1.633 -2.918
H 1.343 -0.444 0.093
H 3.335 1.022 -3.291
H 1.472 -0.027 -2.052
H -0.382 -2.253 -1.339
H 0.881 1.294 3.221
C -1.673 -0.266 0.270
H -2.347 1.668 1.002
H -0.687 -0.579 3.616
H -1.376 0.811 2.813
C 1.482 3.794 -2.674
H -0.409 3.788 -1.631
C -0.694 -0.029 2.671
C -2.746 0.787 0.504
N -0.351 -2.048 1.328
C 0.709 0.524 2.468
C -1.302 -2.547 -0.833
C -2.226 -1.347 -0.678
B 2.429 -0.989 1.635
H 0.820 0.997 1.492
H 0.014 -2.408 2.200
C 1.484 1.039 -2.221
N -0.463 0.274 -0.395
C -1.267 -0.951 1.595
C -0.954 -3.106 0.534
H -2.224 -1.333 1.994
C 0.427 3.205 -1.990
H -1.789 -3.311 -1.441
H 3.350 3.464 -3.679
H 1.481 4.860 -2.852
H -3.536 0.359 1.122
H -1.870 -3.502 1.004
O 1.700 -0.465 2.668
H -2.437 -0.879 -1.642
H -3.182 -1.677 -0.262
H -0.242 -3.925 0.448
SMILES: C[C@]1(/N=N/c2ccccc2)CCCN[C@H]1CCOB(O)O